Distorted molecules: calculated positions (Å) and forces (eV/Å, ±0.009); atoms in the order of the SMILES, hydrogens last

C=CCCOCOCc1cccs1:

Energy above the relaxed shape: 0.479 eV

atom x y z Fx Fy Fz
C1 -4.635 -0.889 -1.743 1.759 0.851 2.130
C2 -4.111 0.043 -0.896 -1.327 0.586 -1.994
C3 -2.954 -0.150 -0.003 -0.176 0.422 1.657
C4 -1.762 0.748 -0.322 -1.068 0.327 -0.944
O5 -0.752 0.518 0.625 -0.491 -0.055 0.074
C6 0.320 1.367 0.439 1.672 -0.780 2.028
O7 1.013 1.129 -0.737 0.144 0.187 -0.141
C8 1.540 -0.176 -0.812 2.145 -0.318 -1.994
C9 2.625 -0.510 0.208 -1.632 0.488 -0.616
C10 3.833 0.110 0.337 -0.065 -1.394 1.329
C11 4.540 -0.385 1.475 0.259 -0.543 0.064
C12 3.822 -1.361 2.138 0.829 0.167 0.775
S13 2.284 -1.663 1.450 0.753 0.614 -0.209
H14 -4.221 -1.885 -1.702 -0.171 -0.183 -0.264
H15 -5.424 -0.640 -2.389 -0.857 0.075 -0.704
H16 -4.539 1.079 -0.992 0.482 -1.014 0.340
H17 -3.262 0.082 1.053 0.254 -0.147 -0.804
H18 -2.676 -1.191 0.003 0.341 -0.395 -0.103
H19 -2.109 1.823 -0.327 0.471 -0.835 0.158
H20 -1.410 0.524 -1.344 0.008 0.118 0.324
H21 0.988 1.190 1.352 -0.747 0.188 -1.175
H22 0.033 2.393 0.434 -0.371 0.854 -0.251
H23 0.751 -0.915 -0.815 -0.210 -0.238 0.121
H24 2.068 -0.210 -1.850 -1.072 0.034 1.639
H25 4.239 0.794 -0.343 0.253 0.945 -0.837
H26 5.583 -0.127 1.734 -0.877 -0.069 -0.091
H27 4.167 -1.878 3.039 -0.305 0.119 -0.512

N#CCCC(=S)c1ccccc1:

Energy above the relaxed shape: 9.421 eV

atom x y z Fx Fy Fz
N1 -3.090 -2.658 -2.170 -15.950 -28.316 -7.563
C2 -2.646 -1.797 -1.952 16.457 25.962 7.415
C3 -1.618 -0.901 -1.566 -2.181 8.598 -1.486
C4 -0.086 -1.047 -1.749 -3.695 7.452 1.170
C5 0.653 0.289 -1.407 -0.861 -3.885 3.028
S6 1.503 1.024 -2.468 1.477 1.868 -2.961
C7 0.824 0.555 0.036 -5.216 -9.266 -2.695
C8 0.298 -0.484 0.890 2.060 1.265 4.836
C9 0.467 -0.196 2.419 0.095 -0.692 -11.595
C10 0.884 0.928 2.819 3.714 7.199 1.912
C11 1.361 1.854 1.887 0.397 4.529 -3.035
C12 1.177 1.689 0.434 0.727 1.094 11.463
H13 -1.951 -0.309 -0.604 0.970 -1.503 -1.592
H14 -1.909 0.148 -2.457 0.712 -2.635 2.460
H15 0.120 -1.087 -2.681 1.129 -1.452 -6.306
H16 -0.075 -1.832 -1.242 2.646 -6.669 4.406
H17 0.075 -1.559 0.735 -0.017 1.253 -0.605
H18 0.046 -0.792 2.970 -3.896 -6.633 5.856
H19 1.041 1.250 3.848 -0.426 -0.538 0.005
H20 1.770 3.014 2.075 -1.084 -3.485 0.359
H21 1.555 2.294 -0.163 2.943 5.851 -5.071

CS(=O)(=O)[C@@H]1C=C[C@@H](Oc2ccccc2)C=C1:

Energy above the relaxed shape: 11.640 eV

atom x y z Fx Fy Fz
C1 2.436 2.651 1.688 -10.698 -12.907 -5.676
S2 1.693 3.793 0.844 -27.927 -11.690 14.530
O3 2.473 4.507 0.252 19.960 17.278 -15.570
O4 0.673 4.546 1.769 3.353 -2.785 -2.529
C5 0.366 2.758 -0.319 0.984 3.032 0.919
C6 -0.501 1.974 0.590 -1.854 -1.088 -0.398
C7 -0.631 0.596 0.433 4.861 8.580 -2.910
C8 0.258 -0.150 -0.371 0.223 4.147 -8.310
O9 -0.352 -0.962 -1.385 -2.013 -2.862 4.031
C10 -1.013 -2.046 -0.648 -2.246 -1.697 -9.275
C11 -1.817 -2.968 -1.652 1.669 1.864 3.170
C12 -2.371 -4.165 -1.159 0.218 2.898 -3.640
C13 -2.085 -4.456 0.162 -3.483 -7.477 0.219
C14 -1.276 -3.843 0.974 0.082 2.676 -1.720
C15 -0.843 -2.653 0.476 5.498 4.469 7.214
C16 1.068 0.781 -1.488 -0.982 -0.597 3.547
C17 1.156 2.083 -1.381 -5.072 -2.562 4.734
H18 3.131 3.027 2.037 11.591 5.939 7.800
H19 1.652 1.818 2.082 2.051 2.581 0.246
H20 2.900 1.980 0.901 -0.258 0.691 0.293
H21 -0.265 3.655 -0.691 1.245 -1.203 0.480
H22 -1.251 2.634 1.190 1.605 -1.637 -0.825
H23 -1.255 0.149 0.933 -6.555 -4.631 5.194
H24 0.928 -0.609 0.168 3.637 -3.070 2.577
H25 -1.802 -2.569 -2.654 -0.479 -0.353 -0.241
H26 -2.976 -4.651 -1.999 0.771 -0.207 2.151
H27 -2.447 -5.483 0.576 0.173 1.758 -0.934
H28 -1.051 -3.960 1.945 0.407 -1.491 3.037
H29 -0.131 -2.027 1.396 -1.860 -1.574 -2.788
H30 1.676 0.383 -2.214 0.998 -1.886 -1.338
H31 1.777 2.627 -1.851 4.102 3.804 -3.986

CC(=O)CC(=O)NC[N+](=O)[O-]:

Energy above the relaxed shape: 0.830 eV

atom x y z Fx Fy Fz
C1 2.508 1.721 -0.254 0.452 0.412 -1.253
C2 1.032 1.401 -0.313 -0.222 1.028 -1.968
O3 0.440 1.474 -1.398 0.387 -0.401 1.601
C4 0.322 1.132 1.008 -0.439 0.662 -2.448
C5 -0.595 -0.040 0.933 1.236 0.875 -1.495
O6 -0.579 -0.845 1.764 0.299 -3.743 5.662
N7 -1.309 -0.304 -0.137 -1.092 2.292 -3.880
C8 -2.009 -1.508 -0.312 -0.640 0.119 0.576
N9 -1.113 -2.645 -0.794 1.502 1.191 0.769
O10 0.099 -2.378 -0.981 -2.151 -0.949 -0.004
O11 -1.681 -3.713 -0.847 0.482 -0.391 -0.458
H12 2.928 2.070 -1.282 -0.976 -0.673 1.891
H13 3.046 0.826 0.072 0.044 0.168 0.040
H14 2.645 2.507 0.500 0.173 -0.196 -0.168
H15 1.061 0.996 1.735 0.603 -0.371 1.378
H16 -0.290 1.992 1.204 -0.088 0.704 0.248
H17 -1.080 0.327 -0.925 -0.586 -0.820 0.254
H18 -2.809 -1.415 -1.055 0.394 -0.027 0.087
H19 -2.462 -1.849 0.649 0.622 0.122 -0.834

O=C(O)/C(=C\C1CCC1)C1CC1:

Energy above the relaxed shape: 2.082 eV

atom x y z Fx Fy Fz
O1 1.492 1.869 -0.960 -2.862 -1.434 -3.166
C2 0.617 1.252 -1.663 2.609 0.760 2.478
O3 0.368 1.417 -2.969 3.069 3.209 0.380
C4 -0.178 0.181 -1.167 -2.881 -3.058 1.912
C5 0.106 -0.537 -0.033 -1.294 0.404 -0.757
C6 1.218 -0.322 0.893 2.974 0.152 -1.886
C7 1.662 -1.481 1.781 -1.937 -0.437 1.373
C8 1.966 -0.522 2.928 -1.098 1.708 -1.106
C9 1.033 0.604 2.054 -2.616 -6.747 3.861
C10 -1.510 -0.148 -1.907 2.826 -0.728 -2.601
C11 -2.655 0.761 -1.689 -1.445 -2.007 -4.121
C12 -2.720 -0.735 -1.299 1.373 2.642 2.162
H13 1.082 2.154 -3.076 -1.713 -1.369 -0.842
H14 -0.649 -1.301 0.312 0.888 0.737 -0.635
H15 2.152 0.064 0.337 -1.432 -0.562 0.563
H16 0.798 -2.101 2.082 -0.035 0.314 -0.240
H17 2.389 -2.203 1.523 1.065 -0.345 -0.757
H18 1.670 -0.740 3.950 -0.120 -0.149 -0.134
H19 2.989 -0.219 2.902 0.684 0.341 0.077
H20 1.390 1.506 2.131 1.560 4.970 -0.300
H21 -0.020 0.467 2.534 1.615 0.627 -0.996
H22 -1.315 -0.552 -3.001 -0.405 1.255 2.187
H23 -2.585 1.548 -1.037 0.124 1.429 1.772
H24 -3.185 0.986 -2.668 0.470 -0.040 1.595
H25 -2.648 -0.883 -0.241 -0.306 -0.329 0.324
H26 -3.358 -1.333 -1.834 -1.112 -1.342 -1.141

CC/C=C/c1cccc([SiH3])c1:

Energy above the relaxed shape: 11.308 eV

atom x y z Fx Fy Fz
C1 -3.448 1.874 1.628 -4.849 4.613 2.350
C2 -3.125 0.436 1.436 9.867 7.326 15.367
C3 -1.520 0.478 1.416 -10.670 -0.405 0.164
C4 -1.058 -0.009 0.411 4.471 -8.342 -9.996
C5 0.436 -0.315 0.139 -3.065 -2.092 -4.282
C6 1.462 -0.122 1.081 -8.963 -0.046 -1.653
C7 2.626 -0.087 0.711 10.398 -1.977 -8.453
C8 3.366 -0.462 -0.726 -22.505 -0.871 4.442
C9 2.194 -1.076 -1.599 0.075 3.531 5.121
Si10 2.612 -1.409 -3.254 0.306 -4.843 -2.131
C11 0.672 -0.934 -1.174 9.554 3.157 7.349
H12 -3.092 2.591 2.536 0.492 -2.328 -2.198
H13 -3.416 2.447 0.692 0.466 -0.071 0.323
H14 -4.657 2.180 2.001 2.637 -1.576 -1.367
H15 -3.302 -0.073 2.454 -0.226 0.460 -1.426
H16 -3.577 0.016 0.828 -6.693 -6.905 -10.779
H17 -0.939 0.845 2.048 3.996 3.626 6.057
H18 -1.790 -0.820 -0.329 2.114 2.975 1.819
H19 1.114 0.377 1.886 -0.471 0.921 3.311
H20 3.324 0.109 1.352 4.032 1.550 3.822
H21 4.216 -0.527 -0.907 13.630 -0.826 -2.638
H22 1.514 -2.456 -3.789 0.952 1.387 0.249
H23 2.841 -0.339 -4.136 0.074 1.205 -0.836
H24 3.865 -2.348 -3.250 -0.754 1.001 -0.074
H25 0.059 -1.145 -1.868 -4.866 -1.468 -4.541